# Calculated effects of one substituent (gas phase, 298.15 K, ±0.6 kcal/mol)

## Bond dissociation enthalpy

substituent	molecule	product	bond dissociation enthalpy (kcal/mol)
aminomethyl	N#CC(CN)NC(=O)c1ccccc1	N#CC(CN)NC(=O)c1cc[c]cc1 + [H]	112.9
ethyl	CCC(C#N)NC(=O)c1ccccc1	CCC(C#N)NC(=O)c1cc[c]cc1 + [H]	113.0
methoxycarbonyl	COC(=O)C(C#N)NC(=O)c1ccccc1	COC(=O)C(C#N)NC(=O)c1cc[c]cc1 + [H]	113.0
methylthio	CSC(C#N)NC(=O)c1ccccc1	CSC(C#N)NC(=O)c1cc[c]cc1 + [H]	113.1
nitro	N#CC(NC(=O)c1ccccc1)[N+](=O)[O-]	N#CC(NC(=O)c1cc[c]cc1)[N+](=O)[O-] + [H]	113.2

substituent	molecule	product	bond dissociation enthalpy (kcal/mol)
dimethylamino	CN(C)N1CCOC(C#N)C1	CN(C)N1[CH]C(C#N)OCC1 + [H]	92.6
methylthio	CSN1CCOC(C#N)C1	CSN1[CH]C(C#N)OCC1 + [H]	93.4
chloro	N#CC1CN(Cl)CCO1	N#CC1[CH]N(Cl)CCO1 + [H]	94.9
acetamido	CC(=O)NN1CCOC(C#N)C1	CC(=O)NN1[CH]C(C#N)OCC1 + [H]	94.9
acetoxy	CC(=O)ON1CCOC(C#N)C1	CC(=O)ON1[CH]C(C#N)OCC1 + [H]	95.9

## Hydrolysis of the C(=O)-N bond with O

substituent	molecule	product	reaction enthalpy (kcal/mol)
acetoxy	CC(=O)OCNC(=O)C(N)CO	CC(=O)OCN + NC(CO)C(=O)O	5.1
amino	NCNC(=O)C(N)CO	NC(CO)C(=O)O + NCN	9.0
H	CNC(=O)C(N)CO	CN + NC(CO)C(=O)O	9.2
phenyl	NC(CO)C(=O)NCc1ccccc1	NC(CO)C(=O)O + NCc1ccccc1	9.3
ethyl	CCCNC(=O)C(N)CO	CCCN + NC(CO)C(=O)O	9.6